# Reaction enthalpies from bond strengths (computed, gas phase, 298.15 K, bond dissociation enthalpies in kJ/mol, from a machine-learned potential, ±3 kJ/mol)

CC(=O)c1cccc(C(=O)OCN)c1 + ClCl → CC(=O)c1cccc(C(=O)OCN)c1Cl + Cl; broken C-H in CC(=O)c1cccc(C(=O)OCN)c1 477, Cl-Cl in ClCl 242; formed C-Cl in CC(=O)c1cccc(C(=O)OCN)c1Cl 362, H-Cl in Cl 431; ΔH 719 - 793 = -74 kJ/mol